Calculated conformers of c1ccc(N[C@H]2C[C@@H]3CCCC[C@@H]3CO2)nc1 (gas phase, atoms numbered as in the SMILES, hydrogens last, ±0.1 kcal/mol):

| conformer | shape | energy above the lowest (kcal/mol) |
| --- | --- | --- |
| 1 | C3-C4-N5-C6 2°; C4-N5-C6-C7 -69°; N5 on C6 equatorial; C9 on C8 axial; C12 on C13 equatorial; C7 on C8 equatorial; C14 on C13 axial | 0.00 |
| 2 | C3-C4-N5-C6 164°; C4-N5-C6-C7 87° | 2.46 |
| 3 | C3-C4-N5-C6 21°; C4-N5-C6-C7 159° | 3.17 |
| 4 | C3-C4-N5-C6 -12°; C4-N5-C6-C7 177° | 3.35 |
| 5 | C3-C4-N5-C6 -163°; C4-N5-C6-C7 -63° | 4.26 |